A relaxed molecule, calculated positions (Å). Atoms in the order of the SMILES, hydrogens last

atom x y z
C1 -2.255 2.721 -1.718
C2 -2.242 1.234 -1.545
O3 -3.061 0.468 -1.973
O4 -1.155 0.858 -0.823
C5 -1.000 -0.500 -0.577
C6 0.039 -0.948 0.127
C7 0.161 -2.425 0.360
C8 1.092 -0.030 0.696
C9 2.470 -0.330 0.103
C10 1.137 -0.114 2.222
H11 -3.124 3.009 -2.296
H12 -1.345 3.038 -2.223
H13 -2.277 3.203 -0.742
H14 -1.773 -1.125 -0.998
H15 0.155 -2.659 1.426
H16 1.093 -2.815 -0.052
H17 -0.663 -2.962 -0.106
H18 0.822 0.990 0.422
H19 2.814 -1.323 0.393
H20 3.201 0.391 0.466
H21 2.450 -0.281 -0.985
H22 0.161 0.095 2.656
H23 1.451 -1.105 2.552
H24 1.851 0.608 2.618

Bonds of each atom but hydrogen, with their lengths:
C1: C2 1.497, H11 1.083, H12 1.088, H13 1.089
C2: C1 1.497, O3 1.200, O4 1.358
O3: C2 1.200
O4: C2 1.358, C5 1.389
C5: O4 1.389, C6 1.333, H14 1.080
C6: C5 1.333, C7 1.500, C8 1.508
C7: C6 1.500, H15 1.091, H16 1.091, H17 1.088
C8: C6 1.508, C9 1.530, C10 1.529, H18 1.090
C9: C8 1.530, H19 1.090, H20 1.089, H21 1.089
C10: C8 1.529, H22 1.088, H23 1.091, H24 1.090

Double bonds: C2=O3, C5=C6

SMILES: CC(=O)O/C=C(/C)C(C)C